**Tautomers, computed (isolated molecules, 298.15 K, ±0.2 to 0.6 kcal/mol)**

tautomer A: tautomer B; ΔH (A to B) (kcal/mol); ΔG (A to B) (kcal/mol); B at equilibrium (%)
- N#CCC1CCC1=O: N#CCC1=C(O)CC1; 11.3; 11.8; <1
- N#CCC1CCC1=O: N#CCC1CC=C1O; 13.4; 14.0; <1
- N#Cc1ccc(C2CCC2=O)cc1: N#Cc1ccc(C2=C(O)CC2)cc1; 8.4; 8.3; <1
- N#Cc1ccc(C2CCC2=O)cc1: N#Cc1ccc(C2CC=C2O)cc1; 14.1; 14.3; <1
- NC(=O)C1CCC1=O: NC(=O)C1CC=C1O; 15.1; 15.2; <1
- NC(=O)C1CCC1=O: NC(O)=C1CC=C1O; 38.6; 38.5; <1
- NC(=O)C1CCC1=O: N=C(O)C1CC=C1O; 28.3; 28.7; <1
- NC(=O)C1CCC1=O: NC(O)=C1CCC1=O; 11.7; 12.1; <1
- NC1CCC1=O: NC1=C(O)CC1; 11.8; 10.8; <1
- NC1CCC1=O: NC1CC=C1O; 14.1; 14.4; <1
- NC1CCC1=O: NC1=CCC1O; 13.2; 13.3; <1
- NC1CCC1=O: N=C1CCC1O; 8.2; 8.4; <1
- O=C(O)CC1CCC1=O: O=C(O)CC1CC=C1O; 11.4; 12.0; <1
- O=C(O)CC1CCC1=O: OC(O)=CC1=C(O)CC1; 31.7; 31.8; <1
- O=C(O)CC1CCC1=O: O=C(O)CC1=C(O)CC1; 9.7; 9.9; <1
- O=C(O)CC1CCC1=O: O=C1CCC1C=C(O)O; 21.2; 21.5; <1
- O=C1CCC1: OC1=CCC1; 14.9; 15.3; <1
- O=C1CCC1C(F)(F)F: OC1=C(C(F)(F)F)CC1; 11.8; 11.9; <1
- O=C1CCC1C(F)(F)F: OC1=CCC1C(F)(F)F; 12.7; 13.0; <1
- O=C1CCC1C(F)F: OC1=C(C(F)F)CC1; 12.9; 13.1; <1
- O=C1CCC1C(F)F: OC1=CCC1C(F)F; 13.1; 13.5; <1
- O=C1CCC1C1CC1: OC1=C(C2CC2)CC1; 12.8; 12.7; <1
- O=C1CCC1C1CC1: OC1=CCC1C1CC1; 14.8; 15.1; <1
- O=C1CCC1C1CCC1: OC1=CCC1C1CCC1; 15.0; 15.1; <1
- O=C1CCC1C1CCC1: OC1=C(C2CCC2)CC1; 13.8; 13.5; <1
- O=C1CCC1CO: OCC1=C(O)CC1; 13.3; 13.0; <1
- O=C1CCC1CO: OCC1CC=C1O; 14.3; 14.5; <1
- O=C1CCC1Cc1ccccc1: OC1=CCC1Cc1ccccc1; 14.1; 14.3; <1
- O=C1CCC1Cc1ccccc1: OC1=C(Cc2ccccc2)CC1; 11.8; 11.8; <1